Computed enthalpies of homolysis of O=C1CCC(CO)CC1[N+](=O)[O-] (gas phase, 298.15 K, from a machine-learned potential, ±2 kJ/mol)

| bond | radicals formed | enthalpy of homolysis (kJ/mol) |
| --- | --- | --- |
| O-H | [O]CC1CCC(=O)C([N+](=O)[O-])C1 + [H] | 442 |
| C-H | O=C1CCC(CO)[CH]C1[N+](=O)[O-] + [H] | 417 |
| C-H | O=C1C[CH]C(CO)CC1[N+](=O)[O-] + [H] | 416 |
| C-H | O=C1CC[C](CO)CC1[N+](=O)[O-] + [H] | 413 |
| C-H | O=C1CCC([CH]O)CC1[N+](=O)[O-] + [H] | 399 |
| C-O | [CH2]C1CCC(=O)C([N+](=O)[O-])C1 + [OH] | 397 |
| C-H | O=C1CCC(CO)C[C]1[N+](=O)[O-] + [H] | 392 |
| C-H | O=C1[CH]CC(CO)CC1[N+](=O)[O-] + [H] | 383 |
| C-C | O=C1CC[CH]CC1[N+](=O)[O-] + [CH2]O | 361 |
| C-N | O=C1[CH]CC(CO)CC1 + O=[N+][O-] | 210 |